# Calculated conformers of C=Cc1nccnc1NC(=O)[C@@H]1C[C@H]2NCCC[C@H]2S1 (gas phase, atoms numbered as in the SMILES, hydrogens last, machine-learned potential, ±0.1 kcal/mol)

{"conformer": "1", "shape": "C1-C2-C3-N4 -5°; N7-C8-N9-C10 123°; C8-N9-C10-O11 16°; N9-C10-C12-C13 -161°; C13 on C14 equatorial; S20 on C19 axial", "relative_energy_kcal_per_mol": 0.00}
{"conformer": "2", "shape": "C1-C2-C3-N4 -133°; N7-C8-N9-C10 -127°; C8-N9-C10-O11 -9°; N9-C10-C12-C13 89°; C13 on C14 equatorial; S20 on C19 axial", "relative_energy_kcal_per_mol": 0.74}
{"conformer": "3", "shape": "C1-C2-C3-N4 13°; N7-C8-N9-C10 44°; C8-N9-C10-O11 4°; N9-C10-C12-C13 87°; C13 on C14 equatorial; S20 on C19 axial", "relative_energy_kcal_per_mol": 1.16}
{"conformer": "4", "shape": "C1-C2-C3-N4 -147°; N7-C8-N9-C10 40°; C8-N9-C10-O11 174°; N9-C10-C12-C13 179°; C13 on C14 axial; S20 on C19 equatorial", "relative_energy_kcal_per_mol": 1.39}